Tautomeric equilibria (computed, isolated molecules, 298.15 K, from a machine-learned potential, ±0.4 kcal/mol):

tautomer A: tautomer B; ΔH (A to B) (kcal/mol); ΔG (A to B) (kcal/mol); B at equilibrium (%)
N#CN1CC(F)CC1=O: N#CN1CC(F)C=C1O; 20.5; 20.4; <1